# Enthalpies of homolysis of C=C(C)C=Cc1cccc(S(C)=O)c1 (computed, gas phase, 298.15 K, ±0.6 kcal/mol)

bond: radicals formed; enthalpy of homolysis (kcal/mol)
C-C: C=[C]C=Cc1cccc(S(C)=O)c1 + [CH3]; 88.1
C-C: C=[C]C + [CH]=Cc1cccc(S(C)=O)c1; 114.7
C-C: [CH]=CC(=C)C + CS(=O)c1c[c]ccc1; 117.9
C-S: C=C(C)C=Cc1c[c]ccc1 + C[S]=O; 66.1
C-S: C=C(C)C=Cc1cccc([S]=O)c1 + [CH3]; 51.3
C-H: [CH]=C(C)C=Cc1cccc(S(C)=O)c1 + [H]; 112.9
C-H: [CH2]C(=C)C=Cc1cccc(S(C)=O)c1 + [H]; 91.1
C-H: C=C(C)[C]=Cc1cccc(S(C)=O)c1 + [H]; 103.6
C-H: C=C(C)C=[C]c1cccc(S(C)=O)c1 + [H]; 104.7
C-H: C=C(C)C=Cc1[c]ccc(S(C)=O)c1 + [H]; 112.6
C-H: C=C(C)C=Cc1c[c]cc(S(C)=O)c1 + [H]; 112.8
C-H: C=C(C)C=Cc1cc[c]c(S(C)=O)c1 + [H]; 113.1
C-H: [CH2]S(=O)c1cccc(C=CC(=C)C)c1 + [H]; 102.3
C-H: C=C(C)C=Cc1[c]c(S(C)=O)ccc1 + [H]; 112.3